## Reaction energies, computed (gas phase, 298.15 K, machine-learned potential, ±0.03 eV)

reaction: reaction enthalpy (eV), Gibbs energy of reaction (eV)
NC(=O)CSSCC=O + hydrogen ([H][H]) -> NC(=O)CSSCCO: -0.725, -0.320
NC(=O)CSSCC=O + methanol (CO) -> COC(O)CSSCC(N)=O: -0.507, 0.061
CCN1CCN(S)CC1 + methane (C) -> ethane (CC) + CN1CCN(S)CC1: 0.243, 0.220
CCN1CCN(S)CC1 + chlorine (ClCl) -> CCN1CCN(S)CC1Cl + hydrogen chloride (Cl): -1.382, -1.378